Geometry of N#Cc1ccc([P@@H]CC2CC2)cc1, C11H12NP (calculated, gas phase, Å, at the energy minimum)

25
N#Cc1ccc([P@@H]CC2CC2)cc1
N 2.5521 -3.5045 3.6484
C 2.1204 -2.9738 2.7136
C 1.5850 -2.3175 1.5564
C 2.2443 -1.2141 1.0133
C 1.7195 -0.5805 -0.1048
C 0.5449 -1.0414 -0.7052
P -0.1707 -0.2783 -2.2018
C -1.5620 0.6802 -1.4371
C -1.1906 1.5666 -0.2812
C -2.0203 2.7835 0.0136
C -0.6351 2.9327 -0.5594
C -0.0959 -2.1578 -0.1564
C 0.4073 -2.7877 0.9714
H 3.1558 -0.8574 1.4707
H 2.2268 0.2833 -0.5119
H 0.7502 0.7900 -2.2837
H -1.9999 1.2747 -2.2434
H -2.3218 -0.0495 -1.1462
H -0.7785 1.0526 0.5771
H -2.1751 3.0586 1.0455
H -2.8549 2.9848 -0.6421
H 0.1426 3.3131 0.0847
H -0.5546 3.2317 -1.5951
H -0.9951 -2.5431 -0.6203
H -0.0944 -3.6463 1.3940

Rotational constants (GHz): 1.375, 0.352, 0.320